Conformers, calculated (isolated molecules, atoms numbered as in the SMILES, hydrogens last, from a machine-learned potential, ±0.1 kcal/mol):

**C#CN(CC(C)=O)C(=O)O**

conformer: shape, energy above the lowest (kcal/mol)
- 1: C2-N3-C4-C5 -77°; N3-C4-C5-C6 -22°; C2-N3-C8-O9 175°; N3-C8-O10-H17 -180°, 0.00
- 2: C2-N3-C4-C5 -90°; N3-C4-C5-C6 -173°; C2-N3-C8-O9 173°; N3-C8-O10-H17 -180°, 0.24
- 3: C2-N3-C4-C5 -91°; N3-C4-C5-C6 6°; C2-N3-C8-O9 -5°; N3-C8-O10-H17 179°, 1.83
- 4: C2-N3-C4-C5 -87°; N3-C4-C5-C6 -171°; C2-N3-C8-O9 173°; N3-C8-O10-H17 5°, 1.88
- 5: C2-N3-C4-C5 -115°; N3-C4-C5-C6 141°; C2-N3-C8-O9 -8°; N3-C8-O10-H17 -30°; hydrogen bond O10-H···O7 1.75 Å, 6.30

**C#CN(CN)C(=O)O**

- 1: C2-N3-C4-N5 -95°; N3-C4-N5-H12 -63°; C2-N3-C6-O7 172°; N3-C6-O8-H14 -180°, 0.00
- 2: C2-N3-C4-N5 -86°; N3-C4-N5-H12 58°; C2-N3-C6-O7 -8°; N3-C6-O8-H14 178°, 1.73
- 3: C2-N3-C4-N5 -99°; N3-C4-N5-H12 59°; C2-N3-C6-O7 174°; N3-C6-O8-H14 1°, 1.78
- 4: C2-N3-C4-N5 93°; N3-C4-N5-H12 -153°; C2-N3-C6-O7 -171°; N3-C6-O8-H14 -180°, 2.59
- 5: C2-N3-C4-N5 -138°; N3-C4-N5-H12 -167°; C2-N3-C6-O7 -1°; N3-C6-O8-H14 -15°; hydrogen bond O8-H···N5 1.79 Å, 4.91

**C#CN(OC(C)=O)C(=O)O**

- 1: C2-N3-O4-C5 -85°; N3-O4-C5-C6 -177°; C2-N3-C8-O9 164°; N3-C8-O10-H15 -178°, 0.00
- 2: C2-N3-O4-C5 -83°; N3-O4-C5-C6 179°; C2-N3-C8-O9 -15°; N3-C8-O10-H15 179°, 0.76
- 3: C2-N3-O4-C5 -82°; N3-O4-C5-C6 -175°; C2-N3-C8-O9 163°; N3-C8-O10-H15 8°, 2.15
- 4: C2-N3-O4-C5 -110°; N3-O4-C5-C6 0°; C2-N3-C8-O9 -171°; N3-C8-O10-H15 177°, 3.92
- 5: C2-N3-O4-C5 -136°; N3-O4-C5-C6 164°; C2-N3-C8-O9 6°; N3-C8-O10-H15 -18°; hydrogen bond O10-H···O7 1.79 Å, 4.50

**C#CN(SC)C(=O)O**

- 1: C2-N3-S4-C5 -94°; C2-N3-C6-O7 172°; N3-C6-O8-H13 179°, 0.00
- 2: C2-N3-S4-C5 -88°; C2-N3-C6-O7 -5°; N3-C6-O8-H13 179°, 0.70
- 3: C2-N3-S4-C5 80°; C2-N3-C6-O7 3°; N3-C6-O8-H13 -2°, 1.37

**C#CN([SiH3])C(=O)O**

- 1: C2-N3-C5-O6 180°; N3-C5-O7-H12 -180°, 0.00
- 2: C2-N3-C5-O6 -180°; N3-C5-O7-H12 0°, 1.13
- 3: C2-N3-C5-O6 0°; N3-C5-O7-H12 -180°, 1.27

**C=C(C)N(C(=O)O)C(=O)OC**

- 1: C1-C2-N4-C5 -97°; C2-N4-C5-O6 1°; N4-C5-O7-H17 2°; C2-N4-C8-O9 179°; N4-C8-O10-C11 180°; hydrogen bond O7-H···O9 1.66 Å, 0.00
- 2: C1-C2-N4-C5 100°; C2-N4-C5-O6 -6°; N4-C5-O7-H17 -179°; C2-N4-C8-O9 -9°; N4-C8-O10-C11 179°, 6.91